Reaction thermochemistry (computed, gas phase, 298.15 K, machine-learned potential, ±0.7 kcal/mol):

| reaction | type | reaction enthalpy (kcal/mol) | Gibbs energy of reaction (kcal/mol) | log10 K |
| --- | --- | --- | --- | --- |
| CC(C)c1coc(C(C)(C)C)n1 + chlorine (ClCl) → CC(C)c1coc(C(C)(C)CCl)n1 + hydrogen chloride (Cl) | chlorination of a saturated carbon | -28.0 | -27.5 | 20.2 |
| CC(C)c1coc(C(C)(C)C)n1 + methane (C) → propane (CCC) + Cc1coc(C(C)(C)C)n1 | exchange of groups with methane | 4.3 | 2.2 | -1.6 |